## Geometry, calculated (isolated molecules, Å, at the energy minimum)

### N[C@@H]1C[C@H](C(=O)Nc2ncccn2)Cc2cc3ccccc3cc21, C19H18N4O

42
N[C@@H]1C[C@H](C(=O)Nc2ncccn2)Cc2cc3ccccc3cc21 C19H18N4O
N -0.113 2.534 -1.087
C -0.066 1.263 -0.369
C 1.158 1.095 0.524
C 1.121 -0.287 1.181
C 2.175 -0.382 2.254
O 3.225 -0.971 2.102
N 1.976 0.268 3.470
C 0.923 0.966 4.028
N 1.182 1.392 5.274
C 0.210 2.073 5.869
C -1.009 2.335 5.254
C -1.157 1.843 3.970
N -0.200 1.159 3.339
C 1.344 -1.339 0.108
C 0.426 -1.146 -1.076
C 0.226 -2.194 -1.943
C -0.572 -2.069 -3.101
C -0.775 -3.146 -4.001
C -1.553 -2.983 -5.118
C -2.165 -1.737 -5.387
C -1.984 -0.681 -4.532
C -1.185 -0.821 -3.370
C -0.986 0.245 -2.464
C -0.206 0.104 -1.339
H 0.679 2.602 -1.716
H -0.036 3.300 -0.431
H -0.939 1.249 0.293
H 1.161 1.890 1.271
H 2.071 1.185 -0.072
H 0.142 -0.408 1.644
H 2.764 0.174 4.093
H 0.418 2.420 6.873
H -1.790 2.889 5.748
H -2.072 1.998 3.411
H 1.210 -2.341 0.516
H 2.383 -1.280 -0.222
H 0.703 -3.147 -1.741
H -0.304 -4.098 -3.793
H -1.702 -3.809 -5.799
H -2.776 -1.622 -6.271
H -2.451 0.276 -4.732
H -1.458 1.199 -2.658

Rotational constants (GHz): 0.595, 0.110, 0.101

### FC(F)(F)O[C@@H]1CCCCCS1, C7H11F3OS

23
FC(F)(F)O[C@@H]1CCCCCS1 C7H11F3OS
F 2.280 1.520 2.823
C 2.093 1.729 1.532
F 3.241 1.495 0.894
F 1.820 3.031 1.355
O 1.091 0.944 1.120
C 0.774 1.018 -0.291
C -0.718 1.274 -0.398
C -1.648 0.149 0.055
C -1.702 -1.038 -0.914
C -0.737 -2.179 -0.598
C 0.657 -1.743 -0.164
S 1.415 -0.432 -1.156
H 1.312 1.855 -0.734
H -0.917 2.174 0.187
H -0.931 1.510 -1.442
H -1.380 -0.180 1.062
H -2.645 0.583 0.137
H -2.712 -1.449 -0.930
H -1.504 -0.672 -1.923
H -0.660 -2.826 -1.473
H -1.148 -2.792 0.210
H 1.352 -2.578 -0.219
H 0.667 -1.393 0.867

Rotational constants (GHz): 1.493, 0.515, 0.467